# Bonds broken and formed (computed, isolated molecules, 298.15 K, bond dissociation enthalpies in kJ/mol, machine-learned potential, ±2 kJ/mol)

NC(CS)C[N+](=O)[O-] + ammonia, N -> NC[N+](=O)[O-] + NCCS
Broken: C-C in NC(CS)C[N+](=O)[O-] 344, N-H in ammonia, N 449
Formed: C-N in NC[N+](=O)[O-] 372, C-H in NCCS 379
ΔH = 793 - 751 = 42 kJ/mol

NCC(N)CC(F)(F)F + hydrogen sulfide, S -> NS + CC(N)CC(F)(F)F
Broken: N-C in NCC(N)CC(F)(F)F 366, S-H in hydrogen sulfide, S 380
Formed: N-S in NS 279, C-H in CC(N)CC(F)(F)F 429
ΔH = 746 - 708 = 38 kJ/mol